Computed conformers (isolated molecules, atoms numbered as in the SMILES, hydrogens last, ±0.4 kJ/mol):

**COC(=O)[C@H]1N[C@H]1CC(C)=O**

conformer: shape | ΔE (kJ/mol)
1: C1-O2-C3-O4 -3°; O2-C3-C5-N6 160°; N6-C7-C8-C9 148°; C7-C8-C9-C10 168° | 0.0
2: C1-O2-C3-O4 -3°; O2-C3-C5-N6 159°; N6-C7-C8-C9 147°; C7-C8-C9-C10 -179° | 0.3
3: C1-O2-C3-O4 0°; O2-C3-C5-N6 166°; N6-C7-C8-C9 -83°; C7-C8-C9-C10 65° | 4.3
4: C1-O2-C3-O4 1°; O2-C3-C5-N6 164°; N6-C7-C8-C9 159°; C7-C8-C9-C10 -124° | 4.5
5: C1-O2-C3-O4 0°; O2-C3-C5-N6 164°; N6-C7-C8-C9 -87°; C7-C8-C9-C10 170° | 4.9

**COC(=O)[C@H]1N[C@@H]1CC(C)=O**

1: C1-O2-C3-O4 -2°; O2-C3-C5-N6 159°; N6-C7-C8-C9 -155°; C7-C8-C9-C10 -179° | 0.0
2: C1-O2-C3-O4 -1°; O2-C3-C5-N6 161°; N6-C7-C8-C9 82°; C7-C8-C9-C10 -88° | 0.2
3: C1-O2-C3-O4 -1°; O2-C3-C5-N6 160°; N6-C7-C8-C9 -32°; C7-C8-C9-C10 98° | 0.4
4: C1-O2-C3-O4 0°; O2-C3-C5-N6 160°; N6-C7-C8-C9 74°; C7-C8-C9-C10 29° | 5.3